**Isomers of C16H14N4O3S (computed, gas phase, 298.15 K, ±1.4 kJ/mol)**

isomer: relative enthalpy (kJ/mol)
CCOc1ncc(/C=C\C(=O)Nc2ccc3nsnc3c2)cc1O: 15.3
CCOc1ncc(/C=C/C(=O)Nc2ccc3nsnc3c2)cc1O: 0.0